Reaction thermochemistry (calculated, isolated molecules, 298.15 K, machine-learned potential, ±0.8 kcal/mol)

reaction	type	ΔH (kcal/mol)
COC(=O)C1CC(Br)CCC1S = COC(=O)C1CC=CCC1S + Br	loss of hydrogen bromide	17.6
COC(=O)C1CC(Br)CCC1S + O = CO + O=C(O)C1CC(Br)CCC1S	hydrolysis of the C(=O)-O bond	5.2
COC(=O)C1CC(Br)CCC1S + ClCl = COC(=O)C1CC(Cl)(Br)CCC1S + Cl	chlorination of a saturated carbon	-27.2
COC(=O)C1CC(Br)CCC1S + ClCl = O=C(OCCl)C1CC(Br)CCC1S + Cl	chlorination of a saturated carbon	-28.5
COC(=O)C1CC(Br)CCC1S + N = COC(=O)C1CC(N)CCC1S + Br	exchange of bromine for amino	5.8
COC(=O)C1CC(Br)CCC1S + Cl = COC(=O)C1CC(Cl)CCC1S + Br	exchange of bromine for chlorine	1.9
COC(=O)C1CC(Br)CCC1S + C = CC1CC(Br)CCC1S + COC=O	exchange of groups with methane	9.0
COC(=O)C1CC(Br)CCC1S = COC(=O)C1C=CCCC1S + Br	loss of hydrogen bromide	19.6
COC(=O)C1CC(C2CC2)CCC1[N+](=O)[O-] + 3 [H][H] = COC(=O)C1CC(C2CC2)CCC1N + 2 O	reduction of the nitro group with hydrogen	-102.2
COC(=O)C1CC(C2CC2)CCC1[N+](=O)[O-] + ClCl = COC(=O)C1CC(C2(Cl)CC2)CCC1[N+](=O)[O-] + Cl	chlorination of a saturated carbon	-30.0
COC(=O)C1CC(C2CC2)CCC1[N+](=O)[O-] + [H][H] = COC(=O)C1CC(C(C)C)CCC1[N+](=O)[O-]	opening of the three-membered ring with hydrogen	-35.5
COC(=O)C1CC(C2CC2)CCC1[N+](=O)[O-] + O = CO + O=C(O)C1CC(C2CC2)CCC1[N+](=O)[O-]	hydrolysis of the C(=O)-O bond	5.4
COC(=O)C1CC(C2CC2)CCC1[N+](=O)[O-] + C = CC1CC(C2CC2)CCC1[N+](=O)[O-] + COC=O	exchange of groups with methane	8.2
COC(=O)C1CC(C2CC2)CCC1[N+](=O)[O-] + ClCl = COC(=O)C1CC(C2CC2)CCC1(Cl)[N+](=O)[O-] + Cl	chlorination of a saturated carbon	-23.6
COC(=O)C1CC(C2CC2)CCC1[N+](=O)[O-] + [H][H] = CCCC1CCC([N+](=O)[O-])C(C(=O)OC)C1	opening of the three-membered ring with hydrogen	-35.3
COC(=O)C1CC(Cl)CCC1C(C)=O + NO = COC(=O)C1CC(Cl)CCC1C(C)=NO + O	oxime formation	-10.4
COC(=O)C1CC(Cl)CCC1C(C)=O + [H][H] = COC(=O)C1CC(Cl)CCC1C(C)O	hydrogenation of the C=O bond	-12.4
COC(=O)C1CC(Cl)CCC1C(C)=O + C = CC(=O)C1CCC(Cl)CC1C + COC=O	exchange of groups with methane	9.7
COC(=O)C1CC(Cl)CCC1C(C)=O + CN = CN=C(C)C1CCC(Cl)CC1C(=O)OC + O	imine formation with methylamine	1.2
COC(=O)C1CC(Cl)CCC1C(C)=O + O = COC(=O)C1CC(O)CCC1C(C)=O + Cl	exchange of chlorine for hydroxyl	5.5
COC(=O)C1CC(Cl)CCC1C(C)=O + ClCl = COC(=O)C1CC(Cl)CC(Cl)C1C(C)=O + Cl	chlorination of a saturated carbon	-30.5
COC(=O)C1CC(Cl)CCC1C(C)=O = COC(=O)C1C=CCCC1C(C)=O + Cl	loss of hydrogen chloride	16.1
COC(=O)C1CC(Cl)CCC1C(C)=O + C = CC=O + COC(=O)C1CC(Cl)CCC1C	exchange of groups with methane	9.6
COC(=O)C1CC(F)CCC1Cl + O = COC(=O)C1CC(F)CCC1O + Cl	exchange of chlorine for hydroxyl	6.2
COC(=O)C1CC(F)CCC1Cl = COC(=O)C1C=CCC(F)C1 + Cl	loss of hydrogen chloride	16.9
COC(=O)C1CC(F)CCC1Cl + C = CC1CC(F)CCC1Cl + COC=O	exchange of groups with methane	8.2
COC(=O)C1CC(F)CCC1Cl + O = CO + O=C(O)C1CC(F)CCC1Cl	hydrolysis of the C(=O)-O bond	6.1
COC(=O)C1CC(F)CCC1Cl + ClCl = COC(=O)C1(Cl)CC(F)CCC1Cl + Cl	chlorination of a saturated carbon	-26.1
COC(=O)C1CC(F)CCC1Cl + ClCl = COC(=O)C1CC(F)C(Cl)CC1Cl + Cl	chlorination of a saturated carbon	-28.7
COC(=O)C1CC(F)CCC1Cl = COC(=O)C1=CCCC(F)C1 + Cl	loss of hydrogen chloride	13.6
COC(=O)C1CC(NC(C)=O)CCC1O + ClCl = COC(=O)C1(Cl)CC(NC(C)=O)CCC1O + Cl	chlorination of a saturated carbon	-26.3
COC(=O)C1CC(NC(C)=O)CCC1O + ClCl = COC(=O)C1CC(NC(C)=O)CC(Cl)C1O + Cl	chlorination of a saturated carbon	-29.4
COC(=O)C1CC(NC(C)=O)CCC1O + O = CC(=O)O + COC(=O)C1CC(N)CCC1O	hydrolysis of the C(=O)-N bond	6.3
COC(=O)C1CC(NC(C)=O)CCC1O + C = CC + COC(=O)C1CC(NC=O)CCC1O	exchange of groups with methane	8.8
COC(=O)C1CC(NC(C)=O)CCC1O + O = CC(=O)NC1CCC(O)C(C(=O)O)C1 + CO	hydrolysis of the C(=O)-O bond	5.3
COC(=O)C1CC(NC(C)=O)CCC1O = COC(=O)C1C=CCC(NC(C)=O)C1 + O	loss of water	14.0
COC(=O)C1CC(NC(C)=O)CCC1O = COC(=O)C1=CCCC(NC(C)=O)C1 + O	loss of water	10.2
COC(=O)C1CC(NC(C)=O)CCC1O = COC(=O)C1CC(NC(C)=O)CCC1=O + [H][H]	loss of hydrogen from the alcohol	19.4
COC(=O)C1CC(O)CCC1C(C)C + ClCl = COC(=O)C1CC(O)C(Cl)CC1C(C)C + Cl	chlorination of a saturated carbon	-32.1
COC(=O)C1CC(O)CCC1C(C)C + ClCl = COC(=O)C1CC(O)CCC1C(C)(C)Cl + Cl	chlorination of a saturated carbon	-31.4
COC(=O)C1CC(O)CCC1C(C)C = COC(=O)C1CC=CCC1C(C)C + O	loss of water	10.4
COC(=O)C1CC(O)CCC1C(C)C = COC(=O)C1CC(=O)CCC1C(C)C + [H][H]	loss of hydrogen from the alcohol	17.0
COC(=O)C1CC(O)CCC1C(C)C = COC(=O)C1C=CCCC1C(C)C + O	loss of water	11.1
COC(=O)C1CC(O)CCC1C(C)C + O = CC(C)C1CCC(O)CC1C(=O)O + CO	hydrolysis of the C(=O)-O bond	5.3
COC(=O)C1CC(O)CCC1C(C)C + C = CC + CCC1CCC(O)CC1C(=O)OC	exchange of groups with methane	3.4